# Isomers of C7H9NO3S (computed, isolated molecules, 298.15 K, ±2 kJ/mol)

isomer	ΔH relative to the lowest isomer listed (kJ/mol)
O=C(O)[C@@H](CO)Nc1cccs1	93
CS[C@@H]1C(=O)NC(=O)[C@H]1C(C)=O	0